Bonds broken and formed (calculated, isolated molecules, 298.15 K, bond dissociation enthalpies in kJ/mol, ±2 kJ/mol)

CCCC=NCC(=O)O + ClCl (chlorine) → Cl (hydrogen chloride) + CC(Cl)CC=NCC(=O)O: ΔH -129.3 kJ/mol
  broken: H-C in CCCC=NCC(=O)O 413.6, Cl-Cl in ClCl (chlorine) 242.0
  formed: H-Cl in Cl (hydrogen chloride) 431.1, C-Cl in CC(Cl)CC=NCC(=O)O 353.8

C#CCC=CC=CC + BrBr (bromine) → CC=CC=CBr + C#CCBr: ΔH -6.8 kJ/mol
  broken: C-C in C#CCC=CC=CC 378.4, Br-Br in BrBr (bromine) 192.5
  formed: C-Br in CC=CC=CBr 341.1, C-Br in C#CCBr 236.6